Computed heats of reaction (isolated molecules, 298.15 K, ±1.8 to 4 kJ/mol)

| reaction | type | reaction enthalpy (kJ/mol) |
| --- | --- | --- |
| NC=CC=CC(F)(F)F + C → CC=CC=CN + FC(F)F | exchange of groups with methane | 34.6 |
| NC=CC=CC(F)(F)F + C → C=CC=CN + CC(F)(F)F | exchange of groups with methane | 8.8 |
| NC=CC=CC(F)(F)F + BrBr → NC(Br)C(Br)C=CC(F)(F)F | addition of bromine to the C=C bond | -88.4 |
| NC=CC=CC(F)(F)F + Cl → NC=CC(Cl)CC(F)(F)F | addition of hydrogen chloride to the C=C bond | -44.0 |
| NC=CC=CCCl + Cl → NCC(Cl)C=CCCl | addition of hydrogen chloride to the C=C bond | -23.5 |
| NC=CC=CCCl + C=C → NC1C=CC(CCl)CC1 | Diels-Alder reaction with ethylene | -145.4 |
| NC=CC=CCCl + BrBr → NC(Br)C(Br)C=CCCl | addition of bromine to the C=C bond | -93.7 |
| NC=CC=CCCl + [H][H] → NC=CCCCCl | hydrogenation of the C=C bond | -107.7 |
| NC=CC=CCO → NC=CC=CC=O + [H][H] | loss of hydrogen from the alcohol | 47.5 |
| NC=CC=CCO + BrBr → NC(Br)C(Br)C=CCO | addition of bromine to the C=C bond | -100.0 |
| NC=CC=CCO + C=CC=C → NC1CC=CCC1C=CCO | Diels-Alder reaction with 1,3-butadiene | -132.5 |
| NC=CC=CCO + C → C=CC=CN + CCO | exchange of groups with methane | 19.7 |
| NC=CC=CCl + C → C=CN + CC=CCl | exchange of groups with methane | 37.4 |
| NC=CC=CCl + Br → NCC(Br)C=CCl | addition of hydrogen bromide to the C=C bond | -30.3 |
| NC=CC=CCl + [H][H] → NC=CCCCl | hydrogenation of the C=C bond | -102.4 |
| NC=CC=CF + Br → NCC(Br)C=CF | addition of hydrogen bromide to the C=C bond | -34.2 |
| NC=CC=CF + C=CC=C → NC=CC1CC=CCC1F | Diels-Alder reaction with 1,3-butadiene | -158.4 |
| NC=CC=CF + O → NCC(O)C=CF | addition of water to the C=C bond | -10.8 |
| NC=CC=COc1ccccc1 + C=CC=C → NC=CC1CC=CCC1Oc1ccccc1 | Diels-Alder reaction with 1,3-butadiene | -151.8 |
| NC=CC=COc1ccccc1 + C → C=CN + CC=COc1ccccc1 | exchange of groups with methane | 35.1 |
| NC=CC=COc1ccccc1 + Br → NC=CCC(Br)Oc1ccccc1 | addition of hydrogen bromide to the C=C bond | -55.8 |
| NC=CC=Cc1ccc(Cl)cc1 + [H][H] → NCCC=Cc1ccc(Cl)cc1 | hydrogenation of the C=C bond | -78.2 |
| NC=CC=Cc1ccc(Cl)cc1 + BrBr → NC(Br)C(Br)C=Cc1ccc(Cl)cc1 | addition of bromine to the C=C bond | -99.4 |
| NC=CC=Cc1ccc(Cl)cc1 + Br → NC(Br)CC=Cc1ccc(Cl)cc1 | addition of hydrogen bromide to the C=C bond | -55.0 |
| NC=CC=Cc1ccc(Cl)cc1 + C=CC=C → NC1CC=CCC1C=Cc1ccc(Cl)cc1 | Diels-Alder reaction with 1,3-butadiene | -132.2 |
| NC=CC=Cc1ccccc1 + C → C=CN + CC=Cc1ccccc1 | exchange of groups with methane | 38.8 |
| NC=CC=Cc1ccccc1 + [H][H] → NCCC=Cc1ccccc1 | hydrogenation of the C=C bond | -78.9 |
| NC=CC=Cc1ccccc1 + Cl → NC=CCC(Cl)c1ccccc1 | addition of hydrogen chloride to the C=C bond | -35.6 |
| NC=CC=Cc1ccccc1 + Br → NC=CC(Br)Cc1ccccc1 | addition of hydrogen bromide to the C=C bond | -44.8 |
| NCC=CC=CC1CCC1 + [H][H] → CCC(C)C=CC=CCN | opening of the four-membered ring with hydrogen | -146.9 |
| NCC=CC=CC1CCC1 + Cl → NCCC(Cl)C=CC1CCC1 | addition of hydrogen chloride to the C=C bond | -49.0 |
| NCC=CC=CC1CCC1 + C=CC=C → NCC=CC1CC=CCC1C1CCC1 | Diels-Alder reaction with 1,3-butadiene | -142.2 |
| NCC=CC=CC1CCC1 + [H][H] → CCCCC=CC=CCN | opening of the four-membered ring with hydrogen | -139.7 |
| NCC=CC=Cc1ccncc1 + BrBr → NCC(Br)C(Br)C=Cc1ccncc1 | addition of bromine to the C=C bond | -108.4 |
| NCC=CC=Cc1ccncc1 + C=CC=C → NCC1CC=CCC1C=Cc1ccncc1 | Diels-Alder reaction with 1,3-butadiene | -146.0 |
| NCC=CC=Cc1ccncc1 + BrBr → NCC=CC(Br)C(Br)c1ccncc1 | addition of bromine to the C=C bond | -78.9 |
| NCC=CC=Cc1ccncc1 + ClCl → NCC=CC=Cc1ccnc(Cl)c1 + Cl | chlorination of the aromatic ring | -129.2 |
| Nc1ccc(C=CC=Cc2ccco2)cc1 + C → C=CC=Cc1ccco1 + Cc1ccc(N)cc1 | exchange of groups with methane | 37.4 |
| Nc1ccc(C=CC=Cc2ccco2)cc1 + [H][H] → Nc1ccc(C=CCCc2ccco2)cc1 | hydrogenation of the C=C bond | -80.8 |
| Nc1ccc(C=CC=Cc2ccco2)cc1 + Cl → Nc1ccc(C=CC(Cl)Cc2ccco2)cc1 | addition of hydrogen chloride to the C=C bond | -26.4 |
| Nc1ccc(C=CC=Cc2ccco2)cc1 + BrBr → Nc1ccc(C(Br)C(Br)C=Cc2ccco2)cc1 | addition of bromine to the C=C bond | -85.4 |